Computed isomers of C14H17NO3S3 (gas phase, 298.15 K, ±1.3 kJ/mol)

{"isomer": "O=C(c1ccncc1S(=O)(=O)[C@H]1CCS1)[C@H]1CCCSC1", "delta_h_relative_to_the_lowest_isomer_listed_kj_per_mol": 0}
{"isomer": "O=C(c1ccncc1S(=O)(=O)[C@H]1CCS1)[C@@H]1CCCSC1", "delta_h_relative_to_the_lowest_isomer_listed_kj_per_mol": 1}